Conformers of c1csc([C@H]2CCN=N2)c1, calculated (gas phase, atoms numbered as in the SMILES, hydrogens last, ±0.4 kJ/mol)

| conformer | shape | energy above the lowest (kJ/mol) |
| --- | --- | --- |
| 1 | S3-C4-C5-C6 -67° | 0.00 |
| 2 | S3-C4-C5-C6 83° | 0.25 |
| 3 | S3-C4-C5-C6 -65° | 0.67 |